**Vibrations of C1CN[C@@H]2CCN[C@H]3CCC[C@@H]3[C@@H]2C1, C12H22N2 (calculated, isolated molecules, harmonic)**

Vibrational wavenumbers, cm⁻¹: 46, 98, 129, 141, 182, 198, 274, 305, 309, 329, 336, 401, 412, 462, 512, 520, 548, 606, 629, 701, 715, 760, 780, 787, 820, 853, 872, 897, 915, 925, 943, 960, 974, 992, 1014, 1031, 1050, 1054, 1067, 1082, 1100, 1127, 1148, 1157, 1170, 1180, 1200, 1209, 1224, 1238, 1250, 1267, 1284, 1287, 1304, 1312, 1319, 1328, 1330, 1341, 1352, 1356, 1363, 1380, 1382, 1390, 1395, 1412, 1414, 1433, 1480, 1486, 1494, 1496, 1498, 1500, 1503, 1507, 1514, 1522, 2967, 2991, 3006, 3014, 3016, 3023, 3029, 3038, 3040, 3042, 3043, 3062, 3066, 3072, 3075, 3081, 3086, 3091, 3102, 3115, 3502, 3556
Zero-point energy: 210.6 kcal/mol
Entropy at 298.15 K (vibrations below 60 cm^-1 counted as 60): 449.9 J/(mol K)
Rotational constants (GHz): 1.195, 0.534, 0.434